# Isomers (computed, gas phase, 298.15 K)

## C13H12N2O2 (±0.7 kcal/mol)

isomer                                     relative enthalpy (kcal/mol)
CC(=O)Nc1ccc2cccc(C(N)=O)c2c1              0.0
COC(=O)c1cnc(Cc2ccccc2)nc1                 29.9
NC(=O)c1cccc(OCc2ccncc2)c1                 31.3
COC(=O)c1ncc(Cc2ccccc2)cn1                 38.1
COC(=O)c1ccc(Cc2ccccc2)nn1                 54.1
C=C[C@@H](O/C=C\c1ccc(C#N)cc1)C(N)=O       57.6
O/N=C/c1cccc(COc2ccncc2)c1                 79.8
C=C(C)c1ccc(-c2ccc([N+](=O)[O-])cc2)[nH]1  99.7

## C18H24O2 (±0.3 kcal/mol)

isomer                                      relative enthalpy (kcal/mol)
O=C(Oc1ccccc1)C1CC[C@@H]2CCCC[C@H]2CC1      0.0
O=C(Oc1ccccc1)[C@@H]1CC[C@H]2CCCC[C@H]2CC1  2.2
O=C(Oc1ccccc1)[C@H]1CC[C@H]2CCCC[C@H]2CC1   3.9

## C6H7N5O2S (±0.2 kcal/mol)

isomer                              relative enthalpy (kcal/mol)
NC(=O)[C@@H]1C[C@H]1NC(=O)c1nnsn1   0.0
NC(=O)[C@@H]1C[C@@H]1NC(=O)c1nnsn1  0.4

## C15H19F3N2O2 (±0.3 kcal/mol)

isomer                                            relative enthalpy (kcal/mol)
FC(F)(F)O[C@@]12CCCN[C@@H]1O[C@H](NCc1ccccc1)C2   0.0
FC(F)(F)O[C@@]12CCCN[C@@H]1O[C@@H](NCc1ccccc1)C2  1.5
FC(F)(F)O[C@@]12CCCN[C@H]1O[C@H](NCc1ccccc1)C2    6.9
FC(F)(F)O[C@@]12CCCN[C@H]1O[C@@H](NCc1ccccc1)C2   8.5

## C13H21N5O4S2 (±1 kcal/mol)

isomer                                                      relative enthalpy (kcal/mol)
O=C(N[C@@]1(NS(=O)(=O)C2CCCCC2)CNCSC1)c1cnno1               0.0
NS(=O)(=O)[C@@H](Cc1nnco1)CN1CS[C@@H]2NCO[C@@]23CCC[C@H]13  0.2

## C12H24N2Si (±0.7 kcal/mol)

isomer                               relative enthalpy (kcal/mol)
Cc1nc(C(C)(C)C[Si](C)(C)C)c(C)[nH]1  0.0
C#C[C@@]1([Si](C)(C)CNC)CCC[C@H]1NC  70.1

## C12H12N4O (±0.7 kcal/mol)

isomer                              relative enthalpy (kcal/mol)
CC(=O)Nc1nccc(-c2ccc(N)cc2)n1       0.0
Nc1ccc(NC(=O)Nc2ccncc2)cc1          6.3
O=C(N[C@@H]1CCc2cncnc21)c1ccc[nH]1  13.3
N#CC[C@@H](N)C(=O)NCc1ccc(C#N)cc1   20.8
CC(=O)N[C@@](N)(C#N)Cc1ccc(C#N)cc1  21.2
O=C(NC1CCC1)c1cnc2ncccc2n1          32.6
O/N=C/c1ccc(NCc2ccncn2)cc1          63.3
C[C@@H](c1cccnc1)c1cnncc1/C=N/O     89.2

## C4H8O3 (±0.17 kcal/mol)

isomer                  relative enthalpy (kcal/mol)
C[C@@H](O)[C@H](O)C=O   0.0
C[C@@H](O)[C@@H](O)C=O  0.6